# Bond strengths (computed, gas phase, 298.15 K, some bonds left out, ±0.02 eV)

## NCc1ncno1

bond: radicals formed | bond dissociation enthalpy (eV)
C-N: [NH2] + [CH2]c1ncno1 | 3.310
C-H: N[CH]c1ncno1 + [H] | 3.426
N-H: [NH]Cc1ncno1 + [H] | 4.401
C-C: [CH2]N + [c]1ncno1 | 4.603
C-H: NCc1n[c]no1 + [H] | 5.148

## C=C(F)COC=CCN

C-O: [CH2]C(=C)F + NCC=C[O] | 2.070
C-N: [CH2]C=COCC(=C)F + [NH2] | 3.042
C-H: C=C(F)COC=C[CH]N + [H] | 3.452
C-H: C=C(F)[CH]OC=CCN + [H] | 3.719
C-C: [CH]=COCC(=C)F + [CH2]N | 4.118
C-O: C=C(F)C[O] + [CH]=CCN | 4.356
N-H: C=C(F)COC=CC[NH] + [H] | 4.365
C-C: C=[C]F + [CH2]OC=CCN | 4.419
C-H: C=C(F)CO[C]=CCN + [H] | 4.757
C-H: C=C(F)COC=[C]CN + [H] | 4.782
C-H: [CH]=C(F)COC=CCN + [H] | 5.007
C-F: C=[C]COC=CCN + [F] | 5.402

## C#CCN=CC[N+](=O)[O-]

C-N: C#CCN=C[CH2] + O=[N+][O-] | 2.070
C-N: C#C[CH2] + [N]=CC[N+](=O)[O-] | 2.749
C-H: C#C[CH]N=CC[N+](=O)[O-] + [H] | 3.458
C-C: [CH]=NCC#C + [CH2][N+](=O)[O-] | 3.838
C-H: C#CCN=C[CH][N+](=O)[O-] + [H] | 3.854
C-H: C#CCN=[C]C[N+](=O)[O-] + [H] | 4.303
C-C: [C]#C + [CH2]N=CC[N+](=O)[O-] | 4.768
C-H: [C]#CCN=CC[N+](=O)[O-] + [H] | 5.798

## CSCN(C)C(C)=O

C-S: C[S] + [CH2]N(C)C(C)=O | 2.868
C-S: [CH3] + CC(=O)N(C)C[S] | 3.243
C-N: [CH2]SC + C[N]C(C)=O | 3.615
C-C: CSCN(C)[C]=O + [CH3] | 3.734
C-N: CSC[N]C(C)=O + [CH3] | 3.870
C-N: C[N]CSC + C[C]=O | 3.953
C-H: CS[CH]N(C)C(C)=O + [H] | 3.972
C-H: [CH2]N(CSC)C(C)=O + [H] | 4.029
C-H: [CH2]SCN(C)C(C)=O + [H] | 4.082
C-H: [CH2]C(=O)N(C)CSC + [H] | 4.284

## NCc1ccc(O)o1

O-H: NCc1ccc([O])o1 + [H] | 2.847
C-N: [NH2] + [CH2]c1ccc(O)o1 | 2.976
C-H: N[CH]c1ccc(O)o1 + [H] | 3.476
N-H: [NH]Cc1ccc(O)o1 + [H] | 4.388
C-O: NCc1cc[c]o1 + [OH] | 5.100
C-H: NCc1[c]cc(O)o1 + [H] | 5.183
C-H: NCc1c[c]c(O)o1 + [H] | 5.260

## NC(=O)CCCBr

C-Br: [CH2]CCC(N)=O + [Br] | 3.155
C-C: [CH2]C(N)=O + [CH2]CBr | 3.713
C-C: N[C]=O + [CH2]CCBr | 3.852
C-C: [CH2]CC(N)=O + [CH2]Br | 3.960
C-H: NC(=O)C[CH]CBr + [H] | 4.240
C-H: NC(=O)CC[CH]Br + [H] | 4.308
C-N: [NH2] + O=[C]CCCBr | 4.320
N-H: [NH]C(=O)CCCBr + [H] | 4.883

## O=C(CBr)CC(O)S

C-Br: [CH2]C(=O)CC(O)S + [Br] | 2.694
C-S: O=C(CBr)C[CH]O + [SH] | 3.064
C-C: [CH2]C(=O)CBr + O[CH]S | 3.403
C-C: O=[C]CC(O)S + [CH2]Br | 3.573
C-C: O=[C]CBr + [CH2]C(O)S | 3.600
S-H: O=C(CBr)CC(O)[S] + [H] | 3.814
C-O: O=C(CBr)C[CH]S + [OH] | 3.928
C-H: O=C([CH]Br)CC(O)S + [H] | 3.950
C-H: O=C(CBr)C[C](O)S + [H] | 3.987
C-H: O=C([CH]C(O)S)CBr + [H] | 4.016
O-H: [O]C(S)CC(=O)CBr + [H] | 4.575